## Effects of one substituent, calculated (isolated molecules, 298.15 K, from a machine-learned potential, ±3 kJ/mol)

### Loss of water

| substituent | molecule | product | reaction enthalpy (kJ/mol) |
| --- | --- | --- | --- |
| trimethylsilyl | C[Si](C)(C)C(O)Cc1ccccc1 | C[Si](C)(C)C=Cc1ccccc1 + O | 14.6 |
| acetyl | CC(=O)C(O)Cc1ccccc1 | CC(=O)C=Cc1ccccc1 + O | 31.9 |
| cyano | N#CC(O)Cc1ccccc1 | N#CC=Cc1ccccc1 + O | 18.8 |
| 4-fluorophenyl | OC(Cc1ccccc1)c1ccc(F)cc1 | Fc1ccc(C=Cc2ccccc2)cc1 + O | 26.0 |
| methoxy | COC(O)Cc1ccccc1 | COC=Cc1ccccc1 + O | 58.7 |

### Proton affinity

| substituent | molecule | product | proton affinity (kJ/mol) |
| --- | --- | --- | --- |
| carbamoyl | CN(CCc1ccccc1)C(=O)CC(N)=O | CN(CCc1ccccc1)C(=[OH+])CC(N)=O | 957.7 |
| amino | CN(CCc1ccccc1)C(=O)CN | CN(CCc1ccccc1)C(=[OH+])CN | 974.9 |
| isopropyl | CC(C)CC(=O)N(C)CCc1ccccc1 | CC(C)CC(=[OH+])N(C)CCc1ccccc1 | 944.5 |
| methylsulfonyl | CN(CCc1ccccc1)C(=O)CS(C)(=O)=O | CN(CCc1ccccc1)C(=[OH+])CS(C)(=O)=O | 910.1 |
| methoxycarbonyl | COC(=O)CC(=O)N(C)CCc1ccccc1 | COC(=O)CC(=[OH+])N(C)CCc1ccccc1 | 953.8 |